# Proton affinities of SCC1CCCC2NC12 (computed, gas phase, 298.15 K, ±0.5 kcal/mol)

ion formed: atom, proton affinity (kcal/mol)
- SCC1CCCC2[NH2+]C12: N, 224.7